Calculated reaction enthalpies from bond strengths (gas phase, 298.15 K, bond dissociation enthalpies in kcal/mol, machine-learned potential, ±0.6 kcal/mol):

COCCC(=O)NCCN + [H][H] -> CN + CNC(=O)CCOC; broken C-C in COCCC(=O)NCCN 76.3, H-H in [H][H] 104.1; formed C-H in CN 92.7, C-H in CNC(=O)CCOC 93.2; ΔH 180.4 - 185.9 = -5.5 kcal/mol

CC(CCC(F)(F)F)[N+](=O)[O-] + F -> CC(CCF)[N+](=O)[O-] + FC(F)F; broken C-C in CC(CCC(F)(F)F)[N+](=O)[O-] 100.9, F-H in F 136.3; formed C-F in CC(CCF)[N+](=O)[O-] 112.9, C-H in FC(F)F 106.6; ΔH 237.2 - 219.5 = 17.7 kcal/mol

NC(=O)CC(=O)c1cccc(C=O)c1 + C -> CC(=O)CC(=O)c1cccc(C=O)c1 + N; broken C-N in NC(=O)CC(=O)c1cccc(C=O)c1 101.4, C-H in C 104.7; formed C-C in CC(=O)CC(=O)c1cccc(C=O)c1 86.1, N-H in N 107.2; ΔH 206.1 - 193.3 = 12.8 kcal/mol

FCC#CCCc1ccccc1 + O -> OCC#CCF + Cc1ccccc1; broken C-C in FCC#CCCc1ccccc1 66.8, O-H in O 118.6; formed C-O in OCC#CCF 80.8, C-H in Cc1ccccc1 89.5; ΔH 185.4 - 170.3 = 15.1 kcal/mol